Electron affinities of radicals, calculated (isolated molecules, 298.15 K, ±3 kJ/mol)

radical	anion	electron affinity (kJ/mol)
[NH]Cc1ccc([N+](=O)[O-])cc1	[NH-]Cc1ccc([N+](=O)[O-])cc1	158
[NH]c1ccc(-c2ccc(-c3ccco3)cc2)cc1	[NH-]c1ccc(-c2ccc(-c3ccco3)cc2)cc1	194
[NH]c1ccc(-c2ccc(-c3cccs3)cc2)cc1	[NH-]c1ccc(-c2ccc(-c3cccs3)cc2)cc1	197
[NH]c1ccc(-c2ccc(OC(F)(F)F)cc2)cc1	[NH-]c1ccc(-c2ccc(OC(F)(F)F)cc2)cc1	205